Conformers (computed, gas phase, atoms numbered as in the SMILES, hydrogens last, ±0.4 kJ/mol)

Cc1ccc([C@](N)(C#N)Cc2ccccc2)cc1

| conformer | shape | energy above the lowest (kJ/mol) |
| --- | --- | --- |
| 1 | C4-C5-C6-N7 -38°; C5-C6-N7-H24 -61°; C5-C6-C10-C11 -176°; C6-C10-C11-C12 -86° | 0.00 |
| 2 | C4-C5-C6-N7 -41°; C5-C6-N7-H24 -60°; C5-C6-C10-C11 60°; C6-C10-C11-C12 -89° | 0.74 |
| 3 | C4-C5-C6-N7 153°; C5-C6-N7-H24 -175°; C5-C6-C10-C11 -54°; C6-C10-C11-C12 94° | 5.70 |
| 4 | C4-C5-C6-N7 -32°; C5-C6-N7-H24 -57°; C5-C6-C10-C11 -55°; C6-C10-C11-C12 -86° | 5.84 |

CC(C)C(=N)Cc1ccc([N+](=O)[O-])cc1

| conformer | shape | energy above the lowest (kJ/mol) |
| --- | --- | --- |
| 1 | C1-C2-C4-N5 103°; C2-C4-C6-C7 -80°; C4-C6-C7-C8 -63°; C9-C10-N11-O12 -179° | 0.00 |
| 2 | C1-C2-C4-N5 -30°; C2-C4-C6-C7 173°; C4-C6-C7-C8 88°; C9-C10-N11-O12 179° | 1.38 |
| 3 | C1-C2-C4-N5 -106°; C2-C4-C6-C7 92°; C4-C6-C7-C8 53°; C9-C10-N11-O12 180° | 2.92 |
| 4 | C1-C2-C4-N5 140°; C2-C4-C6-C7 -75°; C4-C6-C7-C8 -59°; C9-C10-N11-O12 180° | 4.28 |

FC(F)(/N=C/c1ccncc1)c1ccccc1

| conformer | shape | energy above the lowest (kJ/mol) |
| --- | --- | --- |
| 1 | F1-C2-N4-C5 131°; N4-C5-C6-C7 0°; F1-C2-C12-C13 -124° | 0.00 |
| 2 | F1-C2-N4-C5 -127°; N4-C5-C6-C7 -180°; F1-C2-C12-C13 -67° | 0.06 |
| 3 | F1-C2-N4-C5 -18°; N4-C5-C6-C7 179°; F1-C2-C12-C13 -170° | 0.08 |

FC(F)(/N=C\c1ccncc1)c1ccccc1

| conformer | shape | energy above the lowest (kJ/mol) |
| --- | --- | --- |
| 1 | F1-C2-N4-C5 -69°; N4-C5-C6-C7 -110°; F1-C2-C12-C13 -180° | 0.00 |
| 2 | F1-C2-N4-C5 -31°; N4-C5-C6-C7 -48°; F1-C2-C12-C13 -15° | 1.28 |
| 3 | F1-C2-N4-C5 146°; N4-C5-C6-C7 43°; F1-C2-C12-C13 -91° | 1.31 |
| 4 | F1-C2-N4-C5 156°; N4-C5-C6-C7 -108°; F1-C2-C12-C13 70° | 2.22 |

CC/C(C)=C\c1ccc(C(F)(F)F)cc1

| conformer | shape | energy above the lowest (kJ/mol) |
| --- | --- | --- |
| 1 | C1-C2-C3-C4 -74°; C3-C5-C6-C7 -41°; C8-C9-C10-F11 133° | 0.00 |
| 2 | C1-C2-C3-C4 50°; C3-C5-C6-C7 -47°; C8-C9-C10-F11 -155° | 2.82 |
| 3 | C1-C2-C3-C4 51°; C3-C5-C6-C7 135°; C8-C9-C10-F11 50° | 2.92 |
| 4 | C1-C2-C3-C4 180°; C3-C5-C6-C7 -92°; C8-C9-C10-F11 31° | 17.61 |

c1cc(CC2CC2)cc(-c2ccco2)c1

| conformer | shape | energy above the lowest (kJ/mol) |
| --- | --- | --- |
| 1 | C2-C3-C4-C5 -87°; C3-C4-C5-C6 -155°; C8-C9-C10-C11 -177° | 0.00 |
| 2 | C2-C3-C4-C5 -88°; C3-C4-C5-C6 86°; C8-C9-C10-C11 -180° | 0.16 |
| 3 | C2-C3-C4-C5 -88°; C3-C4-C5-C6 87°; C8-C9-C10-C11 -1° | 0.37 |
| 4 | C2-C3-C4-C5 -165°; C3-C4-C5-C6 -155°; C8-C9-C10-C11 -4° | 1.02 |